A relaxed molecule, calculated positions (Å). Atoms in no particular order

atom x y z
C1 -1.408 -0.597 -0.925
C2 0.887 1.368 2.541
C3 0.538 0.088 0.465
O4 -1.125 -1.469 -3.056
N5 -1.834 -1.471 -2.062
H6 -1.567 0.427 -1.254
H7 -2.053 -0.837 -0.087
C8 0.050 -0.829 -0.600
C9 1.543 1.009 0.354
C10 1.744 1.748 1.548
O11 -2.868 -2.101 -1.928
S12 -0.165 0.118 2.035
H13 0.828 1.742 3.549
H14 2.116 1.143 -0.551
F15 0.173 -2.155 -0.199
H16 0.653 -0.701 -1.497
H17 2.491 2.516 1.669

Bonds of each atom but hydrogen, with their lengths:
C1: N5 1.496, H6 1.087, H7 1.084, C8 1.512
C2: C10 1.366, S12 1.710, H13 1.077
C3: C8 1.488, C9 1.368, S12 1.720
O4: N5 1.221
N5: C1 1.496, O4 1.221, O11 1.218
C8: C1 1.512, C3 1.488, F15 1.391, H16 1.088
C9: C3 1.368, C10 1.419, H14 1.079
C10: C2 1.366, C9 1.419, H17 1.078
O11: N5 1.218
S12: C2 1.710, C3 1.720
F15: C8 1.391

Double bond: O4=N5
Aromatic bonds: C2:C10, C2:S12, C3:C9, C3:S12, C9:C10

C8 [C@H]: H16, F15, C3 anticlockwise seen from C1

SMILES: O=[N+]([O-])C[C@H](F)c1cccs1

Atoms in the order of the SMILES: O4, N5, O11, C1, C8, F15, C3, C9, C10, C2, S12